# Computed enthalpies of isomers of C6H12NOP (isolated molecules, 298.15 K, ±1.7 kJ/mol)

isomer	enthalpy above the lowest of these (kJ/mol)
CC(=O)C(=N)CP(C)C	0.0
CP(C)CC(=C=O)CN	70.9